Calculated conformers (gas phase, atoms numbered as in the SMILES, hydrogens last, from a machine-learned potential, ±0.1 kcal/mol)

**CS[C@]1(F)C[C@H](S(C)(=O)=O)N[C@@H]1C(N)=O**

conformer,shape,energy above the lowest (kcal/mol)
1,C1-S2-C3-F4 -61°; C5-C6-S7-C8 -175°; N11-C12-C13-N14 -30°; C12-C13-N14-H27 6°; hydrogen bond N14-H···O9 1.98 Å,0.00
2,C1-S2-C3-F4 -60°; C5-C6-S7-C8 63°; N11-C12-C13-N14 -28°; C12-C13-N14-H27 11°; hydrogen bond N14-H···O10 2.09 Å,0.86
3,C1-S2-C3-F4 65°; C5-C6-S7-C8 -176°; N11-C12-C13-N14 -25°; C12-C13-N14-H27 -177°; hydrogen bond N14-H···O9 2.02 Å,1.82
4,C1-S2-C3-F4 170°; C5-C6-S7-C8 -175°; N11-C12-C13-N14 -28°; C12-C13-N14-H27 8°; hydrogen bond N14-H···O9 2.00 Å,4.61

**CS[C@]1(F)C[C@@H](S(C)(=O)=O)N[C@H]1C(N)=O**

conformer,shape,energy above the lowest (kcal/mol)
1,C1-S2-C3-F4 56°; C5-C6-S7-C8 64°; N11-C12-C13-N14 -172°; C12-C13-N14-H27 -172°,0.00
2,C1-S2-C3-F4 56°; C5-C6-S7-C8 -178°; N11-C12-C13-N14 -164°; C12-C13-N14-H27 -18°,0.63
3,C1-S2-C3-F4 -64°; C5-C6-S7-C8 55°; N11-C12-C13-N14 17°; C12-C13-N14-H27 2°,0.68
4,C1-S2-C3-F4 175°; C5-C6-S7-C8 62°; N11-C12-C13-N14 -170°; C12-C13-N14-H27 -16°,2.28
5,C1-S2-C3-F4 57°; C5-C6-S7-C8 -167°; N11-C12-C13-N14 179°; C12-C13-N14-H27 -20°; hydrogen bond N11-H···O15 2.08 Å,2.82